## Geometry, computed (gas phase, Å, at the energy minimum)

### COC(=O)N1CCN[C@@H]1OC(F)(F)F, C6H9F3N2O3

Rotational constants (GHz): 1.125, 0.455, 0.359

23
C6H9F3N2O3
C -3.6818 -0.3990 -0.5450
O -2.4140 0.2623 -0.6118
C -1.4394 -0.3653 0.0693
O -1.5822 -1.3815 0.7056
N -0.2633 0.3073 -0.0648
C -0.0917 1.6260 -0.6688
C 1.4022 1.8460 -0.4666
N 1.6321 1.1098 0.7795
C 0.8846 -0.0947 0.6624
O 1.5729 -1.1104 -0.1605
C 2.3257 -1.9757 0.5198
F 1.6224 -2.7409 1.3549
F 3.2587 -1.3576 1.2761
F 2.9554 -2.7614 -0.3361
H -4.0191 -0.4700 0.4851
H -4.3564 0.2167 -1.1283
H -3.6093 -1.3970 -0.9680
H -0.6847 2.3683 -0.1354
H -0.3811 1.6186 -1.7156
H 1.6562 2.8949 -0.3455
H 1.9634 1.4304 -1.3076
H 2.6038 0.9381 0.9899
H 0.6454 -0.5649 1.6112

### C=C[C@@H](C[SiH3])CC=O, C6H12OSi

Rotational constants (GHz): 2.838, 0.925, 0.785

20
C6H12OSi
C 1.3784 1.8236 -0.1863
C 0.3040 1.1756 0.2591
C -0.1584 -0.1624 -0.2423
C -0.3510 -1.1436 0.9232
Si 1.1834 -1.4146 1.9699
C -1.4549 -0.0064 -1.0345
C -1.2776 0.6093 -2.3966
O -0.2151 0.7370 -2.9543
H 1.9911 1.4089 -0.9755
H 1.6617 2.7847 0.2180
H -0.3024 1.6211 1.0441
H 0.6033 -0.5539 -0.9194
H -0.6718 -2.1137 0.5335
H -1.1595 -0.7928 1.5732
H 0.9697 -2.5845 2.8473
H 1.4786 -0.2444 2.8181
H 2.3456 -1.6779 1.0967
H -1.9286 -0.9814 -1.1987
H -2.1871 0.5868 -0.4780
H -2.2096 0.9286 -2.8974

### CC(=O)N(C(=O)NCCOC(=O)c1cc(Cl)nnn1)c1nnno1, C10H9ClN8O5

Rotational constants (GHz): 0.422, 0.121, 0.103

33
C10H9ClN8O5
C -0.1555 2.4804 0.7347
C 1.3088 2.3150 0.9845
O 1.9883 3.1123 1.5743
N 1.9316 1.0976 0.5468
C 1.2162 0.0285 -0.1020
O 0.3194 0.2756 -0.8776
N 1.6424 -1.2053 0.2204
C 1.0785 -2.3732 -0.4251
C -0.1267 -2.9204 0.3175
O -1.1426 -1.9121 0.4290
C -1.8025 -1.6652 -0.6967
O -1.7162 -2.3066 -1.7127
C -2.7038 -0.4703 -0.5962
C -3.4265 -0.0968 -1.7089
C -4.2001 1.0348 -1.5269
Cl -5.1572 1.6522 -2.8058
N -4.2444 1.7017 -0.3809
N -3.5221 1.2719 0.6466
N -2.7577 0.2045 0.5569
C 3.2688 0.9523 0.8719
N 3.8205 -0.0455 1.4957
N 5.1580 0.2578 1.4944
N 5.3853 1.3514 0.9329
O 4.1443 1.8613 0.4804
H -0.7151 1.6227 1.1027
H -0.3522 2.5629 -0.3305
H -0.4639 3.3808 1.2546
H 2.3610 -1.3077 0.9212
H 0.7948 -2.1048 -1.4396
H 1.8439 -3.1464 -0.4732
H 0.1213 -3.1709 1.3449
H -0.5229 -3.7930 -0.1979
H -3.3740 -0.6457 -2.6357